Reaction enthalpies from bond strengths, calculated (gas phase, 298.15 K, bond dissociation enthalpies in kcal/mol, ±0.5 kcal/mol):

C=COc1cccnc1 + BrBr (bromine) → C=COc1cccnc1Br + Br (hydrogen bromide)
Broken: C-H in C=COc1cccnc1 105.8, Br-Br in BrBr (bromine) 46.0
Formed: C-Br in C=COc1cccnc1Br 74.9, H-Br in Br (hydrogen bromide) 87.2
ΔH = 151.8 - 162.1 = -10.3 kcal/mol